**Bond dissociation enthalpy by substituent (computed, gas phase, 298.15 K, ±0.6 kcal/mol)**

substituent	molecule	product	bond dissociation enthalpy (kcal/mol)
methylsulfonyl	COC(=O)c1cccc(CCS(C)(=O)=O)c1	COC(=O)c1[c]c(CCS(C)(=O)=O)ccc1 + [H]	113.1
acetyl	COC(=O)c1cccc(CCC(C)=O)c1	COC(=O)c1[c]c(CCC(C)=O)ccc1 + [H]	113.4
methoxycarbonyl	COC(=O)CCc1cccc(C(=O)OC)c1	COC(=O)CCc1[c]c(C(=O)OC)ccc1 + [H]	113.4
ethyl	CCCCc1cccc(C(=O)OC)c1	CCCCc1[c]c(C(=O)OC)ccc1 + [H]	113.5
methyl	CCCc1cccc(C(=O)OC)c1	CCCc1[c]c(C(=O)OC)ccc1 + [H]	113.5
tert-butyl	COC(=O)c1cccc(CCC(C)(C)C)c1	COC(=O)c1[c]c(CCC(C)(C)C)ccc1 + [H]	113.5
ethynyl	C#CCCc1cccc(C(=O)OC)c1	C#CCCc1[c]c(C(=O)OC)ccc1 + [H]	113.5
fluoro	COC(=O)c1cccc(CCF)c1	COC(=O)c1[c]c(CCF)ccc1 + [H]	113.6
chloro	COC(=O)c1cccc(CCCl)c1	COC(=O)c1[c]c(CCCl)ccc1 + [H]	113.6
bromo	COC(=O)c1cccc(CCBr)c1	COC(=O)c1[c]c(CCBr)ccc1 + [H]	113.6
cyclopropyl	COC(=O)c1cccc(CCC2CC2)c1	COC(=O)c1[c]c(CCC2CC2)ccc1 + [H]	113.7
cyano	COC(=O)c1cccc(CCC#N)c1	COC(=O)c1[c]c(CCC#N)ccc1 + [H]	113.7